Computed conformers of N#C[C@H]1CN(O)CCO1 (gas phase, atoms numbered as in the SMILES, hydrogens last, from a machine-learned potential, ±0.4 kJ/mol)

conformer,shape,energy above the lowest (kJ/mol)
1,C4-N5-O6-H13 -121°; C2 on C3 equatorial; O6 on N5 equatorial,0.0
2,C4-N5-O6-H13 121°; C2 on C3 equatorial; O6 on N5 axial,1.8
3,C4-N5-O6-H13 -124°,31.4
4,C4-N5-O6-H13 -124°,32.9